Bonds broken and formed (calculated, gas phase, 298.15 K, bond dissociation enthalpies in kJ/mol, ±2 kJ/mol)

O=CCCCCCCc1ccccc1 + ammonia (N) -> NCCC=O + CCCCc1ccccc1; broken C-C in O=CCCCCCCc1ccccc1 371.7, N-H in ammonia (N) 448.6; formed C-N in NCCC=O 362.3, C-H in CCCCc1ccccc1 423.4; ΔH 820.3 - 785.7 = 34.6 kJ/mol

O=CCCCCCCl + hydrogen bromide (Br) -> O=CBr + CCCCCCl; broken C-C in O=CCCCCCCl 351.5, Br-H in hydrogen bromide (Br) 364.7; formed C-Br in O=CBr 283.1, C-H in CCCCCCl 424.4; ΔH 716.2 - 707.5 = 8.7 kJ/mol